## Bonds broken and formed (computed, gas phase, 298.15 K, bond dissociation enthalpies in kcal/mol, ±0.5 kcal/mol)

C=CCC=C(C)O + N → C=CN + CC=C(C)O; broken C-C in C=CCC=C(C)O 84.9, N-H in N 107.2; formed C-N in C=CN 102.1, C-H in CC=C(C)O 85.2; ΔH 192.1 - 187.3 = 4.8 kcal/mol

COC(=O)c1cocc1NC(C)=O + Cl → CC(=O)Cl + COC(=O)c1cocc1N; broken C-N in COC(=O)c1cocc1NC(C)=O 86.5, Cl-H in Cl 103.0; formed C-Cl in CC(=O)Cl 84.2, N-H in COC(=O)c1cocc1N 89.5; ΔH 189.5 - 173.7 = 15.8 kcal/mol

O=C(CF)c1cccc(Cl)c1 + Cl → O=C(CCl)c1cccc(Cl)c1 + F; broken C-F in O=C(CF)c1cccc(Cl)c1 102.4, Cl-H in Cl 103.0; formed C-Cl in O=C(CCl)c1cccc(Cl)c1 75.3, F-H in F 136.3; ΔH 205.4 - 211.6 = -6.2 kcal/mol

C#CCC1COOO1 + ClCl → Cl + C#CC(Cl)C1COOO1; broken H-C in C#CCC1COOO1 90.8, Cl-Cl in ClCl 57.8; formed H-Cl in Cl 103.0, C-Cl in C#CC(Cl)C1COOO1 69.4; ΔH 148.6 - 172.4 = -23.8 kcal/mol